**Bond strengths of CN(CF)N=O (calculated, gas phase, 298.15 K, ±0.4 kcal/mol)**

bond	radicals formed	bond dissociation enthalpy (kcal/mol)
N-N	C[N]CF + [N]=O	45.6
C-N	methyl radical, [CH3] + O=N[N]CF	71.9
C-N	C[N]N=O + [CH2]F	73.5
C-H	[CH2]N(CF)N=O + hydrogen atom, [H]	92.6
C-H	CN([CH]F)N=O + hydrogen atom, [H]	96.3
C-F	[CH2]N(C)N=O + fluorine atom, [F]	104.2